**Calculated proton affinities (isolated molecules, 298.15 K, machine-learned potential, ±0.02 eV)**

CN(CC(N)=O)C(=O)Cc1ccccc1:

{"ion_formed": "CN(CC(N)=O)C(=[OH+])Cc1ccccc1", "atom": "O", "proton_affinity_ev": 9.697}

N#CCC1CC1C(F)F:

{"ion_formed": "[NH+]#CCC1CC1C(F)F", "atom": "N", "proton_affinity_ev": 8.323}

OC1CCCCNC1:

{"ion_formed": "OC1CCCC[NH2+]C1", "atom": "N", "proton_affinity_ev": 10.013}

CS(=O)(=O)c1cccc(C(=O)NCCN)c1:

{"ion_formed": "CS(=O)(=O)c1cccc(C(=O)NCC[NH3+])c1", "atom": "N", "proton_affinity_ev": 9.951}
{"ion_formed": "CS(=O)(=O)c1cccc(C(=[OH+])NCCN)c1", "atom": "O", "proton_affinity_ev": 9.453}
{"ion_formed": "CS(=O)(=[OH+])c1cccc(C(=O)NCCN)c1", "atom": "O", "proton_affinity_ev": 8.712}